A distorted molecule, computed positions (Å) and forces (eV/Å, ±0.009). Atoms in the order of the SMILES, hydrogens last

## CO[C@](O)(CC(C)(C)C)NC(C)=O

Energy above the relaxed shape: 5.47 eV

C1: at (-1.54, 0.48, -2.57); force (-4.96, -1.25, 4.52)
O2: at (-1.19, -0.19, -1.32); force (-3.34, -1.76, -3.91)
C3: at (-0.54, 0.51, -0.46); force (6.02, -1.68, 2.06)
O4: at (0.65, 0.98, -1.04); force (-0.39, -0.13, -2.01)
C5: at (-0.07, -0.53, 0.57); force (2.40, 0.43, 4.78)
C6: at (1.01, -1.67, 0.32); force (-0.32, 0.22, -3.27)
C7: at (0.53, -2.42, -0.98); force (3.52, 5.23, -1.98)
C8: at (0.99, -2.80, 1.35); force (3.43, 5.25, 3.11)
C9: at (2.54, -1.03, 0.04); force (-5.49, 3.67, 3.51)
N10: at (-1.21, 1.52, 0.17); force (-1.42, 3.56, 0.59)
C11: at (-0.63, 2.64, 0.78); force (-13.70, -3.16, 1.90)
C12: at (-1.62, 3.49, 1.71); force (1.62, 0.17, -2.06)
O13: at (0.45, 2.75, 0.91); force (13.67, 2.30, 0.59)
H14: at (-0.79, 0.52, -3.17); force (4.52, 0.11, -3.76)
H15: at (-2.46, 0.02, -2.96); force (0.74, -0.58, -0.05)
H16: at (-1.90, 1.41, -2.28); force (-0.13, 2.03, 0.13)
H17: at (1.02, 1.69, -0.54); force (0.41, 0.86, 0.89)
H18: at (-0.96, -1.00, 1.01); force (0.20, 0.09, 0.01)
H19: at (0.51, 0.13, 1.58); force (-1.94, -1.66, -2.76)
H20: at (-0.40, -2.77, -0.99); force (-4.10, -1.19, 0.51)
H21: at (1.14, -3.20, -1.28); force (1.64, -1.63, -0.26)
H22: at (0.58, -1.63, -1.89); force (-0.10, -1.75, 1.86)
H23: at (0.06, -3.15, 1.60); force (-2.33, -1.30, 0.05)
H24: at (1.33, -2.20, 2.41); force (-0.56, -1.89, -2.35)
H25: at (1.77, -3.49, 1.11); force (0.15, -0.79, 0.05)
H26: at (2.71, -0.44, 1.12); force (0.29, -1.54, -2.98)
H27: at (2.46, -0.30, -0.81); force (0.08, -0.59, 1.01)
H28: at (3.15, -1.77, -0.21); force (2.74, -2.87, -0.39)
H29: at (-2.18, 1.42, 0.23); force (-1.33, -0.06, 0.11)
H30: at (-1.28, 4.48, 1.32); force (-1.80, -0.12, -0.09)
H31: at (-2.66, 3.10, 1.66); force (0.56, 1.10, -0.01)
H32: at (-1.21, 3.62, 2.70); force (-0.08, -1.08, 0.18)